Conformers (calculated, isolated molecules, atoms numbered as in the SMILES, hydrogens last, ±0.4 kJ/mol)

Cc1coc(CN[C@H]2CCNC2)c1OCOC(F)(F)F

conformer	shape	energy above the lowest (kJ/mol)
1	O4-C5-C6-N7 -64°; C5-C6-N7-C8 -54°; C6-N7-C8-C9 -179°; C5-C13-O14-C15 98°; C13-O14-C15-O16 -75°	0.0
2	O4-C5-C6-N7 -58°; C5-C6-N7-C8 -64°; C6-N7-C8-C9 173°; C5-C13-O14-C15 -121°; C13-O14-C15-O16 72°	2.5
3	O4-C5-C6-N7 -116°; C5-C6-N7-C8 56°; C6-N7-C8-C9 80°; C5-C13-O14-C15 98°; C13-O14-C15-O16 -73°	4.4
4	O4-C5-C6-N7 103°; C5-C6-N7-C8 -58°; C6-N7-C8-C9 78°; C5-C13-O14-C15 -98°; C13-O14-C15-O16 75°	6.9
5	O4-C5-C6-N7 99°; C5-C6-N7-C8 -55°; C6-N7-C8-C9 178°; C5-C13-O14-C15 -106°; C13-O14-C15-O16 71°	8.4

Cc1coc(N(C)[C@H]2CCC[C@H]3c4nonc4O[C@H]3C2)n1

conformer	shape	energy above the lowest (kJ/mol)
1	O4-C5-N6-C7 31°; C5-N6-C8-C9 159°	0.0
2	O4-C5-N6-C7 172°; C5-N6-C8-C9 77°	5.0
3	O4-C5-N6-C7 -52°; C5-N6-C8-C9 170°	6.2
4	O4-C5-N6-C7 -168°; C5-N6-C8-C9 159°	6.3
5	O4-C5-N6-C7 24°; C5-N6-C8-C9 -67°	7.3

Cc1coc(N(C)[C@H]2CCC[C@@H]3c4nonc4O[C@H]3C2)n1

conformer	shape	energy above the lowest (kJ/mol)
1	O4-C5-N6-C7 20°; C5-N6-C8-C9 -59°	0.0
2	O4-C5-N6-C7 -173°; C5-N6-C8-C9 158°	1.7
3	O4-C5-N6-C7 173°; C5-N6-C8-C9 -74°	4.0
4	O4-C5-N6-C7 -172°; C5-N6-C8-C9 -52°	4.1

Cc1coc(N(C)[C@H]2CCC[C@@H]3c4nonc4O[C@@H]3C2)n1

conformer	shape	energy above the lowest (kJ/mol)
1	O4-C5-N6-C7 25°; C5-N6-C8-C9 -64°	0.0
2	O4-C5-N6-C7 -27°; C5-N6-C8-C9 -69°	0.7
3	O4-C5-N6-C7 -173°; C5-N6-C8-C9 -59°	4.1
4	O4-C5-N6-C7 -172°; C5-N6-C8-C9 -57°	6.1
5	O4-C5-N6-C7 170°; C5-N6-C8-C9 -76°	7.7

Cc1coc(S(=O)(=O)c2c(C#N)cnnc2C(F)F)c1F

conformer	shape	energy above the lowest (kJ/mol)
1	O4-C5-S6-O7 180°; C5-S6-C9-C10 -44°; N15-C16-C17-F18 -1°	0.0
2	O4-C5-S6-O7 6°; C5-S6-C9-C10 30°; N15-C16-C17-F18 124°	1.0
3	O4-C5-S6-O7 -2°; C5-S6-C9-C10 -98°; N15-C16-C17-F18 119°	1.4
4	O4-C5-S6-O7 -46°; C5-S6-C9-C10 -138°; N15-C16-C17-F18 -138°	2.3

Cc1coc2c1CCCCC2

conformer	shape	energy above the lowest (kJ/mol)
1	differs in other angles	0.0
2	differs in other angles	5.5